**Electron affinities of radicals, computed (isolated molecules, 298.15 K, machine-learned potential, ±0.5 kcal/mol)**

{"radical": "[O]C(=O)CNC(=O)NCO", "anion": "O=C([O-])CNC(=O)NCO", "electron_affinity_kcal_per_mol": 95.3}
{"radical": "O=C(O)[CH]NC(=O)NCO", "anion": "O=C(O)[CH-]NC(=O)NCO", "electron_affinity_kcal_per_mol": 47.3}
{"radical": "O=C(O)C[N]C(=O)NCO", "anion": "O=C(O)C[N-]C(=O)NCO", "electron_affinity_kcal_per_mol": 83.5}
{"radical": "O=C(O)CNC(=O)[N]CO", "anion": "O=C(O)CNC(=O)[N-]CO", "electron_affinity_kcal_per_mol": 82.0}
{"radical": "[O]CNC(=O)NCC(=O)O", "anion": "O=C(O)CNC(=O)NC[O-]", "electron_affinity_kcal_per_mol": 80.3}
{"radical": "N[C](C=O)C(=O)O", "anion": "N[C-](C=O)C(=O)O", "electron_affinity_kcal_per_mol": 55.1}
{"radical": "COCC=CC([O])c1ccncc1", "anion": "COCC=CC([O-])c1ccncc1", "electron_affinity_kcal_per_mol": 63.9}
{"radical": "COC(=O)C(=O)[CH]CC(=O)P(C)C", "anion": "COC(=O)C(=O)[CH-]CC(=O)P(C)C", "electron_affinity_kcal_per_mol": 62.2}
{"radical": "COC(=O)C(=O)C[CH]C(=O)P(C)C", "anion": "COC(=O)C(=O)C[CH-]C(=O)P(C)C", "electron_affinity_kcal_per_mol": 62.2}
{"radical": "COc1cc2cccc(C([NH])=O)c2[nH]1", "anion": "COc1cc2cccc(C([NH-])=O)c2[nH]1", "electron_affinity_kcal_per_mol": 75.2}
{"radical": "COC1=Cc2cccc(C(N)=O)c2[N]1", "anion": "COc1cc2cccc(C(N)=O)c2[n-]1", "electron_affinity_kcal_per_mol": 62.8}
{"radical": "[C]#CCC(=O)c1cccc(Cl)c1", "anion": "[C-]#CCC(=O)c1cccc(Cl)c1", "electron_affinity_kcal_per_mol": 79.6}
{"radical": "C#C[CH]C(=O)c1cccc(Cl)c1", "anion": "C#C[CH-]C(=O)c1cccc(Cl)c1", "electron_affinity_kcal_per_mol": 57.8}